A distorted molecule: calculated positions (Å) and forces (eV/Å, ±0.009); atoms in the order of the SMILES, hydrogens last

**OC/C=C/C=C/OC(F)(F)F**

Energy above the relaxed shape: 3.064 eV

atom  x (Å)   y (Å)   z (Å)   Fx (eV/Å)  Fy (eV/Å)  Fz (eV/Å)
O1    1.718   2.789   -2.924  2.741      -2.590     1.574
C2    2.185   1.878   -1.739  -1.739     3.949      1.747
C3    1.265   0.737   -1.432  1.487      -0.653     -3.722
C4    0.581   0.463   -0.369  -1.164     -0.518     2.291
C5    -0.264  -0.766  -0.105  4.741      2.155      -7.947
C6    -0.989  -0.921  0.874   -0.805     2.917      8.454
O7    -1.667  -1.986  1.132   -1.323     -4.482     -2.776
C8    -2.349  -2.168  2.196   6.382      1.939      4.299
F9    -3.045  -1.227  2.546   -3.681     5.354      1.053
F10   -2.962  -3.190  2.274   -3.223     -6.679     -0.793
F11   -1.393  -2.243  3.403   -0.732     -0.021     -2.063
H12   0.826   2.924   -2.708  -1.875     0.386      0.308
H13   3.201   1.554   -1.912  0.014      0.158      -0.410
H14   2.160   2.662   -0.794  0.375      -2.040     -2.095
H15   1.251   0.011   -2.221  -0.057     -0.352     -0.618
H16   0.764   1.265   0.315   -0.799     -0.030     1.476
H17   -0.331  -1.480  -0.938  0.178      0.311      0.292
H18   -0.802  -0.344  1.815   -0.518     0.194      -1.071